Calculated positions (Å) and forces (eV/Å, ±0.009), distorted molecules. Atoms in the order of the SMILES, hydrogens last

N#CC/C=C/B(O)O

Energy above the relaxed shape: 4.743 eV

N1: at (1.367, -3.793, 0.021); force (-6.950, 6.885, 2.574)
C2: at (0.483, -2.906, 0.365); force (8.642, -9.063, -2.539)
C3: at (-0.364, -1.893, 0.777); force (-6.089, 0.023, -0.892)
C4: at (-0.305, -0.769, -0.130); force (1.839, 8.359, 5.185)
C5: at (-0.135, 0.595, 0.531); force (0.069, -4.014, -14.825)
B6: at (0.115, 1.934, -0.375); force (-0.569, -0.904, 4.072)
O7: at (0.092, 1.727, -1.699); force (0.749, 2.626, -1.806)
O8: at (0.301, 3.163, 0.412); force (-2.657, -11.206, 6.323)
H9: at (-1.538, -2.198, 0.431); force (2.570, -0.250, 1.198)
H10: at (-0.513, -1.633, 1.835); force (0.771, -0.247, -0.420)
H11: at (-0.183, -0.741, -1.149); force (0.065, -0.753, -2.208)
H12: at (-0.181, 0.687, 1.423); force (-0.528, 0.660, 11.227)
H13: at (0.304, 2.543, -2.252); force (-0.492, -1.746, 1.016)
H14: at (0.453, 3.696, -0.182); force (2.580, 9.632, -8.907)

Bond to hydrogen, length, relaxed length, force on H away from its neighbour:
C3–H9 1.261 1.091 -2.660
C3–H10 1.100 1.090 -0.567
C4–H11 1.027 1.084 2.179
C5–H12 0.898 1.085 11.248
O7–H13 1.008 0.957 -2.074
O8–H14 0.812 0.957 13.314

C#C/C=C\OCO

Energy above the relaxed shape: 0.322 eV

C1: at (-0.236, 0.835, -2.165); force (-0.008, 0.027, -0.102)
C2: at (-0.716, 0.728, -1.059); force (1.189, -0.132, -1.187)
C3: at (-1.251, 0.563, 0.199); force (-5.114, 2.222, -0.314)
C4: at (-0.887, 0.039, 1.337); force (1.463, -1.071, 1.454)
O5: at (0.288, -0.533, 1.633); force (0.313, -0.270, 0.413)
C6: at (1.319, -0.570, 0.646); force (-0.093, 0.028, 0.098)
O7: at (1.087, -1.508, -0.341); force (-0.017, -0.005, -0.041)
H8: at (0.193, 0.950, -3.130); force (-0.059, 0.024, 0.008)
H9: at (-2.359, 0.987, 0.267); force (2.343, -0.881, -0.167)
H10: at (-1.541, 0.012, 2.198); force (-0.060, 0.077, -0.164)
H11: at (2.196, -0.879, 1.202); force (0.016, -0.003, 0.004)
H12: at (1.445, 0.433, 0.238); force (0.005, 0.007, -0.004)
H13: at (0.563, -1.091, -1.033); force (0.022, -0.023, 0.001)

Bond to hydrogen, length, relaxed length, force on H away from its neighbour:
C1–H8 1.062 1.062 -0.028
C3–H9 1.188 1.081 -2.509
C4–H10 1.082 1.082 -0.096
C6–H11 1.083 1.083 0.016
C6–H12 1.090 1.090 0.009
O7–H13 0.963 0.963 -0.023

CC(C)(C)C(=O)/C=C\[C@H](O)CO

Energy above the relaxed shape: 0.640 eV

C1: at (2.447, -1.083, -0.089); force (-0.803, 0.619, 0.189)
C2: at (1.163, -1.425, -0.846); force (0.124, 0.838, -0.327)
C3: at (0.857, -2.865, -0.630); force (-0.901, -1.408, -1.030)
C4: at (1.318, -1.176, -2.389); force (3.423, 1.424, 2.227)
C5: at (0.032, -0.529, -0.320); force (-3.055, -3.223, -0.060)
O6: at (-1.065, -1.113, 0.022); force (2.929, 2.042, -0.652)
C7: at (0.171, 0.909, -0.373); force (1.109, -0.743, -0.461)
C8: at (-0.524, 1.736, 0.368); force (-1.663, 2.075, 1.670)
C9: at (-1.658, 1.390, 1.398); force (2.789, -1.389, -1.578)
O10: at (-2.767, 0.945, 0.722); force (-1.665, -0.306, -0.637)
C11: at (-2.027, 2.545, 2.206); force (-0.978, 1.824, 0.543)
O12: at (-2.568, 3.589, 1.364); force (0.577, -0.256, 0.731)
H13: at (2.723, -0.060, -0.257); force (0.221, 0.615, -0.057)
H14: at (3.248, -1.685, -0.428); force (0.836, -0.759, -0.324)
H15: at (2.327, -1.212, 0.989); force (-0.055, -0.133, -0.097)
H16: at (1.665, -3.515, -0.996); force (-0.033, 0.368, 0.041)
H17: at (0.703, -3.109, 0.401); force (-0.171, -0.040, 0.631)
H18: at (-0.058, -3.173, -1.190); force (0.570, 0.248, 0.498)
H19: at (0.477, -1.424, -2.913); force (-2.199, -0.521, -1.303)
H20: at (1.634, -0.108, -2.560); force (-0.496, -1.018, -0.080)
H21: at (2.171, -1.803, -2.712); force (-0.474, 0.250, -0.004)
H22: at (0.978, 1.300, -0.979); force (-0.094, -0.019, -0.091)
H23: at (-0.324, 2.810, 0.251); force (-0.090, -0.428, 0.116)
H24: at (-1.241, 0.601, 2.031); force (-0.063, -0.060, 0.232)
H25: at (-2.560, 0.129, 0.238); force (0.336, 0.230, 0.371)
H26: at (-1.142, 2.990, 2.694); force (-0.528, -0.321, -0.024)
H27: at (-2.804, 2.230, 2.942); force (0.677, 0.285, -0.256)
H28: at (-3.226, 3.160, 0.824); force (-0.323, -0.193, -0.266)

Bond to hydrogen, length, relaxed length, force on H away from its neighbour:
C1–H13 1.073 1.089 0.652
C1–H14 1.058 1.091 1.169
C1–H15 1.092 1.091 -0.074
C3–H16 1.100 1.090 -0.255
C3–H17 1.071 1.089 0.641
C3–H18 1.116 1.089 -0.786
C4–H19 1.021 1.090 2.605
C4–H20 1.127 1.089 -1.092
C4–H21 1.107 1.090 -0.506
C7–H22 1.082 1.081 -0.026
C8–H23 1.099 1.083 -0.447
C9–H24 1.094 1.096 0.153
O10–H25 0.971 0.967 -0.307
C11–H26 1.104 1.090 -0.563
C11–H27 1.116 1.093 -0.721
O12–H28 0.953 0.962 0.461

COC(=O)/C(C)=C/F

Energy above the relaxed shape: 0.905 eV

C1: at (0.129, 1.559, 2.224); force (0.264, -0.668, -1.662)
O2: at (-0.022, 1.186, 0.841); force (-0.360, -0.504, -0.231)
C3: at (0.187, -0.182, 0.546); force (-3.335, 8.804, -5.232)
O4: at (0.609, -0.888, 1.287); force (3.641, -6.958, 6.746)
C5: at (-0.145, -0.431, -0.840); force (-0.625, 0.301, -2.518)
C6: at (0.120, -1.816, -1.316); force (2.877, 0.437, -0.865)
C7: at (-0.608, 0.552, -1.662); force (0.298, -1.683, 1.050)
F8: at (-0.961, 0.371, -2.930); force (0.252, -0.598, -0.239)
H9: at (1.127, 1.392, 2.496); force (1.656, 0.065, 0.423)
H10: at (-0.410, 0.877, 2.822); force (-1.169, -0.201, 0.821)
H11: at (-0.100, 2.602, 2.278); force (-0.476, 0.290, 0.245)
H12: at (1.250, -2.063, -1.198); force (-1.804, 0.454, -0.116)
H13: at (-0.384, -2.518, -0.734); force (-0.910, -1.192, 0.878)
H14: at (-0.103, -1.947, -2.370); force (-0.201, 0.051, 0.020)
H15: at (-0.815, 1.529, -1.372); force (-0.107, 1.400, 0.677)

Bond to hydrogen, length, relaxed length, force on H away from its neighbour:
C1–H9 1.048 1.087 1.677
C1–H10 1.055 1.087 1.192
C1–H11 1.069 1.083 0.397
C6–H12 1.163 1.088 -1.862
C6–H13 1.042 1.088 1.734
C6–H14 1.085 1.085 0.016
C7–H15 1.040 1.077 1.525

CP(C)[C@H]1CC[C@H](C(F)(F)F)C1

Energy above the relaxed shape: 8.221 eV

C1: at (0.649, -2.609, -1.564); force (-4.274, 7.184, -2.606)
P2: at (1.471, -1.180, -0.774); force (-0.428, -3.045, 3.523)
C3: at (1.839, -2.441, 0.759); force (-1.371, 4.568, 0.711)
C4: at (0.115, -0.513, 0.305); force (-4.637, -4.136, -9.364)
C5: at (0.471, 0.312, 1.270); force (1.826, 5.116, 9.264)
C6: at (-0.404, 1.677, 1.273); force (-3.222, -5.670, 1.176)
C7: at (-0.566, 1.756, -0.221); force (2.968, 6.832, 1.439)
C8: at (-1.656, 2.704, -0.633); force (0.799, 4.578, 2.607)
F9: at (-2.851, 2.429, -0.021); force (0.644, -0.916, -2.243)
F10: at (-1.617, 3.021, -1.927); force (-1.359, -1.359, 0.055)
F11: at (-1.469, 3.999, -0.061); force (0.631, -1.286, -0.329)
C12: at (-0.709, 0.565, -0.881); force (-7.152, -4.809, 14.323)
H13: at (-0.069, -2.042, -2.622); force (1.706, -1.436, 2.936)
H14: at (1.167, -3.186, -2.134); force (3.898, -3.627, -3.006)
H15: at (-0.078, -3.104, -1.057); force (-1.877, -1.278, 1.822)
H16: at (2.610, -2.921, 0.458); force (5.165, -3.785, -2.524)
H17: at (1.243, -3.154, 1.254); force (-1.991, -0.487, -0.196)
H18: at (2.332, -1.929, 1.566); force (-0.153, 0.995, 0.580)
H19: at (-0.610, -1.323, 0.576); force (0.616, 0.727, -0.412)
H20: at (0.313, -0.187, 2.351); force (0.705, 1.105, -2.208)
H21: at (1.533, 0.619, 1.203); force (-0.325, -0.010, 0.236)
H22: at (-1.364, 1.531, 1.989); force (1.272, -0.388, -2.329)
H23: at (-0.004, 2.354, 1.900); force (2.255, 3.123, 0.787)
H24: at (0.536, 2.192, -0.416); force (-2.430, -0.167, -0.540)
H25: at (-0.523, 0.453, -1.718); force (4.186, -1.591, -14.046)
H26: at (-1.914, 0.357, -0.892); force (2.550, -0.240, 0.344)

Bond to hydrogen, length, relaxed length, force on H away from its neighbour:
C1–H13 1.399 1.089 -3.679
C1–H14 0.962 1.089 6.053
C1–H15 1.015 1.092 2.877
C3–H16 0.957 1.089 6.855
C3–H17 1.053 1.092 1.365
C3–H18 1.075 1.089 0.839
C4–H19 1.120 1.092 -1.024
C5–H20 1.201 1.088 -2.539
C5–H21 1.108 1.094 -0.329
C6–H22 1.206 1.091 -2.347
C6–H23 1.006 1.088 3.490
C7–H24 1.201 1.092 -2.203
C12–H25 0.865 1.090 14.703
C12–H26 1.223 1.090 -2.475

O=C[C@H](Cl)/C=C\C(F)F

Energy above the relaxed shape: 0.712 eV

O1: at (1.003, 0.350, -1.726); force (1.241, 2.574, 2.899)
C2: at (1.383, 1.071, -0.757); force (-1.420, -3.432, -2.885)
C3: at (1.008, 0.715, 0.685); force (-2.055, -0.040, -0.761)
Cl4: at (2.410, 0.959, 1.640); force (1.179, 0.392, 1.021)
C5: at (0.444, -0.686, 0.912); force (-4.167, 0.719, -3.887)
C6: at (-0.727, -1.193, 0.271); force (3.550, 2.038, 2.221)
C7: at (-1.716, -0.490, -0.563); force (2.446, 1.962, -1.783)
F8: at (-2.928, -0.902, -0.347); force (-1.908, -0.698, 0.483)
F9: at (-1.663, 0.872, -0.285); force (-0.285, -0.279, 0.100)
H10: at (2.027, 1.939, -0.912); force (-0.046, 0.153, 0.080)
H11: at (0.210, 1.456, 0.926); force (0.703, -0.368, 0.191)
H12: at (1.033, -1.369, 1.403); force (1.228, -1.315, 1.205)
H13: at (-0.957, -2.197, 0.442); force (-0.231, -1.450, 0.260)
H14: at (-1.478, -0.537, -1.657); force (-0.233, -0.258, 0.854)

Bond to hydrogen, length, relaxed length, force on H away from its neighbour:
C2–H10 1.092 1.101 0.083
C3–H11 1.115 1.087 -0.706
C5–H12 1.027 1.081 2.155
C6–H13 1.044 1.082 1.488
C7–H14 1.121 1.087 -0.872